Distorted molecules: computed forces (eV/Å, ±0.009) and positions (Å); atoms in the order of the SMILES, hydrogens last

# C#CCC(=N)Cc1ccc(F)cc1

Energy above the relaxed shape: 1.534 eV

atom Fx Fy Fz x y z
C1 -3.317 3.995 2.540 1.058 -2.826 -3.277
C2 -2.572 1.711 1.382 0.528 -1.963 -2.646
C3 0.806 -1.873 0.469 -0.305 -0.916 -1.921
C4 -0.604 2.242 1.274 0.516 0.279 -1.681
N5 -0.271 2.514 1.252 1.705 0.487 -2.026
C6 -1.639 0.548 1.098 -0.137 1.393 -0.864
C7 -0.644 0.624 -5.430 -0.285 1.019 0.692
C8 3.836 0.092 0.939 0.860 0.743 1.352
C9 0.720 -0.596 0.976 0.767 0.360 2.663
C10 3.283 -0.385 2.592 -0.507 0.174 3.219
F11 -0.229 0.121 -0.719 -0.531 -0.207 4.535
C12 -3.839 0.399 -2.294 -1.618 0.409 2.562
C13 -0.470 -0.484 2.307 -1.531 0.816 1.194
H14 4.282 -4.862 -3.103 1.649 -3.448 -3.655
H15 0.375 -0.080 -1.174 -0.647 -1.250 -0.894
H16 -0.202 -0.241 -0.418 -1.201 -0.615 -2.446
H17 1.482 -2.800 -1.889 2.024 -0.248 -2.538
H18 1.675 -0.561 0.422 -1.201 1.662 -1.239
H19 -0.253 -0.619 -0.112 0.478 2.310 -0.935
H20 -2.647 -0.071 0.378 1.957 0.850 0.938
H21 -0.959 0.044 -0.197 1.695 0.175 3.238
H22 0.926 0.068 -0.017 -2.629 0.254 2.983
H23 0.264 0.214 -0.274 -2.463 0.929 0.659

# COCC[C@H](O)CN

Energy above the relaxed shape: 5.294 eV

atom Fx Fy Fz x y z
C1 -3.290 6.078 3.375 0.150 -0.844 3.166
O2 -2.009 1.930 -3.961 -0.251 -0.684 1.932
C3 1.280 -7.150 -1.245 0.761 -0.867 1.053
C4 -0.851 -1.305 -7.189 0.340 -0.881 -0.344
C5 -3.844 -0.494 -0.652 0.004 0.509 -0.871
O6 1.736 -0.357 0.743 -1.324 0.853 -0.200
C7 -14.516 -2.553 9.083 -0.232 0.724 -2.531
N8 4.900 3.796 -0.862 -0.784 1.945 -2.871
H9 1.973 0.881 0.817 0.919 -0.170 3.353
H10 1.577 -6.213 1.637 0.351 -1.755 3.380
H11 1.050 -0.920 -0.378 -0.708 -0.442 3.803
H12 0.839 2.002 1.115 1.741 -0.485 1.097
H13 -0.317 1.975 -0.209 1.073 -2.037 1.220
H14 1.433 1.942 1.980 -0.505 -1.655 -0.766
H15 -0.721 0.666 3.121 1.113 -1.246 -1.259
H16 1.021 1.019 0.242 0.713 1.206 -0.517
H17 -0.284 0.610 -2.127 -1.207 0.566 0.767
H18 2.702 2.291 0.406 -1.106 -0.182 -2.770
H19 12.064 -2.664 -6.086 0.553 0.553 -2.875
H20 -2.650 0.037 1.799 -1.479 2.274 -2.302
H21 -2.096 -1.572 -1.611 0.012 2.661 -2.505